Computed conformers (gas phase, atoms numbered as in the SMILES, hydrogens last, ±0.1 kcal/mol):

**C=CC[C@@H](C=C)O/C=C\c1cccs1**

{"conformer": "1", "shape": "C1-C2-C3-C4 -121°; C2-C3-C4-C5 177°; C3-C4-C5-C6 -119°; C3-C4-O7-C8 168°; C4-O7-C8-C9 -177°", "energy_above_the_lowest_kcal_per_mol": 0.00}
{"conformer": "2", "shape": "C1-C2-C3-C4 5°; C2-C3-C4-C5 169°; C3-C4-C5-C6 111°; C3-C4-O7-C8 161°; C4-O7-C8-C9 -175°", "energy_above_the_lowest_kcal_per_mol": 0.07}
{"conformer": "3", "shape": "C1-C2-C3-C4 117°; C2-C3-C4-C5 64°; C3-C4-C5-C6 -117°; C3-C4-O7-C8 168°; C4-O7-C8-C9 176°", "energy_above_the_lowest_kcal_per_mol": 0.33}
{"conformer": "4", "shape": "C1-C2-C3-C4 -115°; C2-C3-C4-C5 -60°; C3-C4-C5-C6 -113°; C3-C4-O7-C8 168°; C4-O7-C8-C9 173°", "energy_above_the_lowest_kcal_per_mol": 0.75}
{"conformer": "5", "shape": "C1-C2-C3-C4 4°; C2-C3-C4-C5 173°; C3-C4-C5-C6 -119°; C3-C4-O7-C8 169°; C4-O7-C8-C9 -163°", "energy_above_the_lowest_kcal_per_mol": 0.83}

**CC(C)CNC(=O)[C@@H](N)C#N**

{"conformer": "1", "shape": "C1-C2-C4-N5 175°; C2-C4-N5-C6 -84°; C4-N5-C6-O7 -2°; N5-C6-C8-N9 15°; C6-C8-N9-H23 -162°", "energy_above_the_lowest_kcal_per_mol": 0.00}
{"conformer": "2", "shape": "C1-C2-C4-N5 62°; C2-C4-N5-C6 83°; C4-N5-C6-O7 1°; N5-C6-C8-N9 20°; C6-C8-N9-H23 80°", "energy_above_the_lowest_kcal_per_mol": 0.01}
{"conformer": "3", "shape": "C1-C2-C4-N5 -63°; C2-C4-N5-C6 -101°; C4-N5-C6-O7 -2°; N5-C6-C8-N9 -148°; C6-C8-N9-H23 71°", "energy_above_the_lowest_kcal_per_mol": 0.22}
{"conformer": "4", "shape": "C1-C2-C4-N5 -63°; C2-C4-N5-C6 102°; C4-N5-C6-O7 0°; N5-C6-C8-N9 18°; C6-C8-N9-H23 -161°; hydrogen bond N5-H···N9 2.16 Å", "energy_above_the_lowest_kcal_per_mol": 0.24}
{"conformer": "5", "shape": "C1-C2-C4-N5 62°; C2-C4-N5-C6 83°; C4-N5-C6-O7 5°; N5-C6-C8-N9 -19°; C6-C8-N9-H23 160°", "energy_above_the_lowest_kcal_per_mol": 0.59}